Calculated conformers (gas phase, atoms numbered as in the SMILES, hydrogens last, ±0.4 kJ/mol)

**CC(C)[C@@H]1CCCN[C@@H](/C=C/S(N)(=O)=O)C1**

| conformer | shape | relative energy (kJ/mol) |
| --- | --- | --- |
| 1 | C1-C2-C4-C5 -167°; N8-C9-C10-C11 16°; C10-C11-S12-N13 118°; C11-S12-N13-H35 -65° | 0.0 |
| 2 | C1-C2-C4-C5 59°; N8-C9-C10-C11 -129°; C10-C11-S12-N13 118°; C11-S12-N13-H35 128° | 4.3 |
| 3 | C1-C2-C4-C5 51°; N8-C9-C10-C11 -1°; C10-C11-S12-N13 116°; C11-S12-N13-H35 68° | 5.3 |
| 4 | C1-C2-C4-C5 -68°; N8-C9-C10-C11 -2°; C10-C11-S12-N13 121°; C11-S12-N13-H35 -106° | 5.6 |
| 5 | C1-C2-C4-C5 51°; N8-C9-C10-C11 15°; C10-C11-S12-N13 120°; C11-S12-N13-H35 127° | 6.4 |

**CC(C)[C@@H]1CCCN[C@@H](/C=C\S(N)(=O)=O)C1**

| conformer | shape | relative energy (kJ/mol) |
| --- | --- | --- |
| 1 | C1-C2-C4-C5 -74°; N8-C9-C10-C11 34°; C10-C11-S12-N13 -80°; C11-S12-N13-H35 -159°; hydrogen bond N8-H···O14 2.16 Å; hydrogen bond N13-H···N8 2.21 Å | 0.0 |
| 2 | C1-C2-C4-C5 -73°; N8-C9-C10-C11 -58°; C10-C11-S12-N13 83°; C11-S12-N13-H35 160°; hydrogen bond N13-H···N8 2.17 Å | 1.2 |
| 3 | C1-C2-C4-C5 -166°; N8-C9-C10-C11 1°; C10-C11-S12-N13 58°; C11-S12-N13-H35 -57°; hydrogen bond N8-H···O14 2.16 Å; hydrogen bond N13-H···N8 2.05 Å | 5.4 |
| 4 | C1-C2-C4-C5 -73°; N8-C9-C10-C11 -138°; C10-C11-S12-N13 72°; C11-S12-N13-H35 94° | 6.5 |
| 5 | C1-C2-C4-C5 170°; N8-C9-C10-C11 -142°; C10-C11-S12-N13 -132°; C11-S12-N13-H35 108° | 7.7 |

**CC(C)[C@@H]1CCCN[C@H](/C=C/S(N)(=O)=O)C1**

| conformer | shape | relative energy (kJ/mol) |
| --- | --- | --- |
| 1 | C1-C2-C4-C5 -167°; N8-C9-C10-C11 -4°; C10-C11-S12-N13 119°; C11-S12-N13-H35 -106° | 0.0 |
| 2 | C1-C2-C4-C5 66°; N8-C9-C10-C11 126°; C10-C11-S12-N13 -119°; C11-S12-N13-H35 -126° | 1.4 |
| 3 | C1-C2-C4-C5 -69°; N8-C9-C10-C11 6°; C10-C11-S12-N13 -118°; C11-S12-N13-H35 -128° | 2.7 |
| 4 | C1-C2-C4-C5 -159°; N8-C9-C10-C11 120°; C10-C11-S12-N13 118°; C11-S12-N13-H35 127° | 3.8 |
| 5 | C1-C2-C4-C5 -43°; N8-C9-C10-C11 130°; C10-C11-S12-N13 -119°; C11-S12-N13-H35 105° | 10.3 |

**C=C[C@H](C[C@H](C=C)C(C)C)c1ccccc1**

| conformer | shape | relative energy (kJ/mol) |
| --- | --- | --- |
| 1 | C1-C2-C3-C4 2°; C2-C3-C4-C5 176°; C3-C4-C5-C6 -68°; C4-C5-C6-C7 125°; C4-C5-C8-C9 64° | 0.0 |
| 2 | C1-C2-C3-C4 3°; C2-C3-C4-C5 177°; C3-C4-C5-C6 -61°; C4-C5-C6-C7 120°; C4-C5-C8-C9 -180° | 0.5 |
| 3 | C1-C2-C3-C4 3°; C2-C3-C4-C5 176°; C3-C4-C5-C6 -67°; C4-C5-C6-C7 123°; C4-C5-C8-C9 -71° | 1.8 |
| 4 | C1-C2-C3-C4 2°; C2-C3-C4-C5 177°; C3-C4-C5-C6 -68°; C4-C5-C6-C7 -18°; C4-C5-C8-C9 62° | 5.0 |
| 5 | C1-C2-C3-C4 -122°; C2-C3-C4-C5 59°; C3-C4-C5-C6 -180°; C4-C5-C6-C7 118°; C4-C5-C8-C9 -178° | 5.6 |